# Geometry and vibrations (computed, isolated molecules, Å, at the energy minimum)

## CN(C)C#CCN, C5H10N2

17
C5H10N2
N -0.82 -1.02 0.54
H 0.60 -2.46 1.16
H 0.25 -1.16 2.32
N 0.90 3.32 -0.60
H -2.01 -1.15 -1.17
H -0.04 3.40 -0.96
H -2.25 -2.44 0.02
H 1.51 1.91 -2.00
C -1.51 -1.82 -0.47
H -0.94 -2.45 2.04
C 0.65 0.85 -0.41
C 1.43 1.99 -0.92
H -0.82 -2.46 -1.03
C -0.18 -1.82 1.57
H 2.44 1.93 -0.53
H 0.82 3.41 0.41
C -0.04 -0.04 0.03

Harmonic vibrations (cm^-1): 33, 91, 110, 174, 216, 232, 246, 329, 355, 474, 492, 579, 679, 884, 899, 959, 1073, 1101, 1126, 1162, 1180, 1193, 1252, 1359, 1385, 1395, 1445, 1470, 1486, 1491, 1503, 1506, 1525, 1670, 2302, 2993, 2995, 3060, 3094, 3096, 3098, 3147, 3149, 3498, 3580
Zero-point energy: 93.0 kcal/mol
Entropy at 298.15 K (vibrations below 60 cm^-1 counted as 60): 388.1 J/(mol K)
Rotational constants (GHz): 6.843, 1.065, 0.995

## CO[C@@H](C)n1ccnc1, C6H10N2O

19
C6H10N2O
C -0.95 -1.12 -2.23
C -1.11 -0.21 -1.22
C -1.15 0.22 1.87
H -1.93 0.79 1.36
C 1.71 1.51 0.00
H -1.52 -0.78 2.08
H 1.98 2.56 -0.06
C 0.47 -1.66 -0.73
H -0.90 0.72 2.80
H 1.58 1.11 -1.00
N -0.19 -0.56 -0.25
H -1.48 -1.18 -3.16
H 1.25 -2.13 -0.16
H 2.51 0.97 0.52
O 0.50 1.45 0.74
H 0.87 -0.43 1.47
H -1.75 0.64 -1.11
C 0.08 0.14 0.99
N 0.04 -2.03 -1.91

Harmonic vibrations (cm^-1): 57, 80, 143, 208, 222, 251, 272, 368, 484, 533, 651, 672, 717, 742, 827, 878, 889, 916, 1008, 1054, 1088, 1102, 1138, 1139, 1174, 1187, 1244, 1253, 1303, 1329, 1373, 1394, 1422, 1457, 1481, 1492, 1501, 1503, 1517, 1529, 1544, 3008, 3011, 3060, 3082, 3147, 3152, 3156, 3247, 3258, 3287
Zero-point energy: 100.9 kcal/mol
Entropy at 298.15 K (vibrations below 60 cm^-1 counted as 60): 387.5 J/(mol K)
Rotational constants (GHz): 2.851, 1.277, 1.106

## C=C(C)CN(C)C(=O)CCC(C)=O, C10H17NO2

30
C10H17NO2
H 0.15 0.88 1.54
H -1.95 3.63 2.07
C -1.11 2.35 0.61
H -3.32 0.31 -0.36
C 2.12 -1.83 0.27
H -0.38 2.03 -1.38
H 4.14 -1.45 0.84
C -1.24 1.76 -0.77
O 1.65 -1.47 1.33
C -2.04 3.18 1.09
H 1.67 -2.25 -1.78
N -1.28 0.31 -0.73
C -0.14 -0.39 -0.98
H -0.83 -2.37 -1.45
H -2.61 -1.30 -0.45
H -0.58 -2.08 0.27
C -0.17 -1.89 -0.72
C -2.45 -0.28 -0.10
H 1.23 -3.52 -0.64
H -2.36 -0.29 0.99
H 3.96 -2.62 -0.50
C 1.23 -2.44 -0.80
H 3.68 -0.91 -0.79
C 3.58 -1.70 -0.05
O 0.88 0.15 -1.39
C 0.11 1.96 1.39
H 1.01 2.23 0.85
H -2.91 3.45 0.50
H -2.14 2.13 -1.25
H 0.12 2.44 2.37

Harmonic vibrations (cm^-1): 31, 40, 53, 63, 72, 104, 121, 149, 160, 196, 231, 267, 292, 311, 335, 402, 412, 443, 470, 485, 546, 593, 617, 640, 720, 767, 783, 834, 880, 918, 943, 962, 981, 1001, 1015, 1039, 1057, 1072, 1085, 1143, 1149, 1197, 1216, 1229, 1262, 1311, 1319, 1357, 1378, 1387, 1409, 1421, 1449, 1454, 1457, 1462, 1475, 1476, 1485, 1486, 1489, 1500, 1506, 1534, 1705, 1710, 1772, 3027, 3033, 3041, 3044, 3054, 3058, 3095, 3104, 3108, 3114, 3121, 3125, 3128, 3138, 3155, 3162, 3226
Zero-point energy: 162.3 kcal/mol
Entropy at 298.15 K (vibrations below 60 cm^-1 counted as 60): 521.9 J/(mol K)
Rotational constants (GHz): 1.368, 0.484, 0.424

## C(=N/C1CCSCC1)/c1cc2ccncc2c2c1CC2, C17H18N2S

38
C17H18N2S
C 2.88 -0.09 1.19
H -4.65 -0.32 -1.53
H 4.83 0.76 0.79
C 0.38 -1.07 0.55
H -0.35 -2.63 2.87
H -1.05 0.45 -0.79
H 1.62 -1.19 -2.58
C 4.51 0.46 2.87
H -1.10 -1.03 3.03
C -1.34 1.77 -2.44
H -2.74 -0.51 -3.13
H 1.90 -0.77 4.39
C 1.19 -0.65 -0.52
C 0.78 -1.02 1.86
C -2.42 2.60 -1.78
H 5.48 0.83 3.17
H -2.24 2.70 -0.71
C 0.85 -0.74 -1.96
C 2.44 -0.17 -0.16
C -0.48 -1.66 2.39
C -0.95 -1.73 0.89
H -3.57 0.34 -0.30
H -1.52 1.70 -3.52
H 3.13 0.15 -0.94
H -1.84 -1.14 0.67
C 4.15 0.42 1.55
C -3.74 0.26 -1.38
C -1.25 0.36 -1.86
N -0.20 -0.34 -2.57
S -4.07 1.90 -2.04
H -2.46 3.60 -2.21
H -0.37 2.26 -2.30
H -1.09 -2.74 0.50
H -2.43 -1.42 -1.66
C 2.53 -0.43 3.57
C 2.04 -0.52 2.25
N 3.71 0.04 3.89
C -2.55 -0.41 -2.06

Harmonic vibrations (cm^-1): 16, 47, 54, 83, 114, 129, 136, 171, 234, 241, 245, 253, 266, 289, 342, 379, 409, 422, 450, 475, 503, 518, 524, 532, 586, 620, 631, 670, 679, 717, 730, 765, 786, 795, 802, 826, 848, 873, 900, 903, 923, 935, 945, 947, 950, 990, 1015, 1035, 1042, 1044, 1056, 1076, 1083, 1093, 1101, 1137, 1142, 1179, 1188, 1214, 1216, 1223, 1230, 1252, 1270, 1272, 1302, 1315, 1332, 1336, 1339, 1341, 1389, 1393, 1397, 1404, 1422, 1442, 1466, 1470, 1475, 1479, 1485, 1490, 1494, 1535, 1602, 1619, 1674, 1692, 2998, 3027, 3031, 3035, 3036, 3064, 3068, 3089, 3092, 3093, 3106, 3108, 3114, 3126, 3152, 3161, 3179, 3196
Zero-point energy: 197.4 kcal/mol
Entropy at 298.15 K (vibrations below 60 cm^-1 counted as 60): 545.5 J/(mol K)
Rotational constants (GHz): 0.678, 0.155, 0.148

## C(=N\C1CCSCC1)/c1cc2ccncc2c2c1CC2, C17H18N2S

38
C17H18N2S
H -4.25 -0.90 -0.47
C 0.81 0.47 0.13
H 3.00 0.38 -0.92
N -4.50 1.78 3.74
C -3.44 -1.23 0.18
C -0.72 1.47 1.81
H -5.14 0.30 2.48
C 2.35 -0.38 -1.39
C 4.35 -1.89 -1.75
C 3.57 -0.06 -3.59
C -2.21 2.50 3.51
C -3.45 2.56 4.10
H 2.29 -2.51 -1.58
N 1.02 -0.36 -0.80
H -3.64 3.26 4.90
C -4.30 0.92 2.76
H 1.55 -0.78 -3.34
C 2.22 -0.05 -2.88
H -3.75 -2.13 0.72
C -1.60 -0.24 0.42
H -1.41 3.16 3.85
H 5.03 -1.17 -1.30
H 1.76 0.93 -2.98
C -2.82 -0.15 1.04
H 0.09 2.12 2.13
C -0.50 0.57 0.79
C -3.07 0.76 2.08
H -1.53 -2.29 -0.39
H -2.03 -1.07 -1.58
C 2.96 -1.76 -1.15
S 4.36 -1.68 -3.54
H 1.59 1.16 0.50
H 3.44 0.18 -4.64
H 4.76 -2.88 -1.56
C -1.98 1.58 2.46
H 3.01 -1.93 -0.07
C -2.04 -1.34 -0.52
H 4.24 0.68 -3.15

Harmonic vibrations (cm^-1): 18, 39, 40, 75, 103, 121, 155, 168, 194, 234, 234, 250, 253, 323, 329, 368, 381, 423, 450, 459, 470, 510, 522, 543, 569, 616, 646, 679, 684, 716, 726, 755, 779, 790, 800, 823, 845, 879, 896, 900, 922, 947, 948, 958, 976, 987, 1019, 1038, 1044, 1045, 1067, 1079, 1090, 1096, 1105, 1144, 1163, 1179, 1180, 1208, 1214, 1219, 1229, 1252, 1271, 1272, 1303, 1312, 1325, 1335, 1338, 1340, 1378, 1389, 1394, 1414, 1424, 1449, 1467, 1469, 1476, 1479, 1486, 1492, 1495, 1538, 1608, 1623, 1676, 1692, 2932, 3003, 3032, 3032, 3036, 3038, 3065, 3076, 3088, 3091, 3108, 3109, 3116, 3132, 3153, 3161, 3179, 3197
Zero-point energy: 197.1 kcal/mol
Entropy at 298.15 K (vibrations below 60 cm^-1 counted as 60): 550.9 J/(mol K)
Rotational constants (GHz): 0.990, 0.113, 0.107

## CO[C@@](O)(CCl)C(F)(F)F, C4H6ClF3O2

16
C4H6ClF3O2
H -1.10 0.87 2.11
C 1.04 1.08 0.10
C -1.27 -0.10 1.65
O -1.10 -0.04 0.23
F 0.41 2.20 -0.29
H 1.02 -0.14 -2.25
F 2.22 1.06 -0.52
H -2.31 -0.39 1.81
O 0.89 -1.23 0.26
C 0.19 -0.16 -0.26
Cl -0.63 -1.79 -2.25
C 0.05 -0.22 -1.78
F 1.27 1.17 1.40
H 0.55 -2.03 -0.17
H -0.61 -0.84 2.09
H -0.62 0.56 -2.12

Harmonic vibrations (cm^-1): 53, 88, 112, 155, 198, 230, 252, 287, 317, 373, 381, 430, 447, 552, 592, 618, 698, 780, 795, 892, 997, 1058, 1128, 1188, 1214, 1219, 1224, 1239, 1284, 1292, 1329, 1437, 1480, 1481, 1513, 1522, 3056, 3121, 3138, 3163, 3194, 3758
Zero-point energy: 69.0 kcal/mol
Entropy at 298.15 K (vibrations below 60 cm^-1 counted as 60): 421.7 J/(mol K)
Rotational constants (GHz): 1.678, 0.857, 0.722